**Bond dissociation enthalpies of CCc1ncccc1Cc1ccccc1, computed (isolated molecules, 298.15 K, ±0.6 kcal/mol)**

| bond | radicals formed | bond dissociation enthalpy (kcal/mol) |
| --- | --- | --- |
| C-H | CCc1nc[c]cc1Cc1ccccc1 + [H] | 113.2 |
| C-H | CCc1ncccc1Cc1cc[c]cc1 + [H] | 113.0 |
| C-H | CCc1ncccc1Cc1[c]cccc1 + [H] | 112.6 |
| C-H | CCc1ncccc1Cc1c[c]ccc1 + [H] | 112.5 |
| C-H | CCc1ncc[c]c1Cc1ccccc1 + [H] | 111.6 |
| C-H | CCc1n[c]ccc1Cc1ccccc1 + [H] | 107.0 |
| C-H | [CH2]Cc1ncccc1Cc1ccccc1 + [H] | 102.0 |
| C-C | [CH2]C + [c]1ncccc1Cc1ccccc1 | 98.6 |
| C-C | [CH2]c1cccnc1CC + [c]1ccccc1 | 91.6 |
| C-C | CCc1[c]cccn1 + [CH2]c1ccccc1 | 91.0 |
| C-H | C[CH]c1ncccc1Cc1ccccc1 + [H] | 87.9 |
| C-H | CCc1ncccc1[CH]c1ccccc1 + [H] | 84.4 |
| C-C | [CH3] + [CH2]c1ncccc1Cc1ccccc1 | 79.2 |